## Computed isomers (gas phase, 298.15 K)

### C15H26O3S (±0.04 eV)

| isomer | ΔH relative to the lowest isomer listed (eV) |
| --- | --- |
| C=C[C@H]1CC[C@H]2[C@@H](S)[C@@H](OCC)CO[C@@H]2C[C@@H]1CO | 0.162 |
| C=C[C@H]1COC[C@H]([C@@H](O)[C@@H]2CCC[C@H](OCC)S2)C1 | 0.000 |

### C11H16BNO5 (±0.012 eV)

| isomer | ΔH relative to the lowest isomer listed (eV) |
| --- | --- |
| CC(=O)N(B(O)O)[C@H]1[C@@H](O)c2cocc2C1(C)C | 0.089 |
| CC(=O)N(B(O)O)[C@H]1[C@H](O)c2cocc2C1(C)C | 0.000 |

### C7H8O2S (±0.02 eV)

| isomer | ΔH relative to the lowest isomer listed (eV) |
| --- | --- |
| C#CCC=C=CS(C)(=O)=O | 3.489 |
| C#CCC#CCS(C)(=O)=O | 3.464 |
| C#CCC(=O)/C=C/[C@H](O)S | 2.179 |
| C#CCSC(=O)CC(C)=O | 1.410 |
| CO[C@H]1O[C@@H]1c1cccs1 | 1.388 |
| COCC(=S)c1ccco1 | 1.339 |
| CC#CC(=O)CC(=O)SC | 1.321 |
| CSc1ccc(C(C)=O)o1 | 0.297 |
| COc1cscc1C(C)=O | 0.293 |
| Oc1cccc(OCS)c1 | 0.095 |
| CC(=O)Cc1ccc(O)s1 | 0.066 |
| OCOc1cccc(S)c1 | 0.000 |

### C8H10F2O2S (±0.01 eV)

| isomer | ΔH relative to the lowest isomer listed (eV) |
| --- | --- |
| CS(=O)(=O)[C@@H]1C=C[C@@H](C(F)F)C=C1 | 0.001 |
| CS(=O)(=O)[C@@H]1C=C[C@H](C(F)F)C=C1 | 0.000 |

### C14H24F3NOS (±0.04 eV)

| isomer | ΔH relative to the lowest isomer listed (eV) |
| --- | --- |
| C[C@H]1[C@H](C(F)(F)F)C[C@]1(S)NCCOC1CCCCC1 | 0.494 |
| CC(C)(C)[C@H]1C[C@@H](C(F)(F)F)CNC[C@H]2SC[C@@H](O)[C@H]21 | 0.000 |

### C7H10 (±0.007 eV)

| isomer | ΔH relative to the lowest isomer listed (eV) |
| --- | --- |
| C#CC[C@H]1C[C@H]1C | 0.051 |
| C#CC[C@H]1C[C@@H]1C | 0.000 |